## Conformers, calculated (gas phase, atoms numbered as in the SMILES, hydrogens last, ±0.4 kJ/mol)

### CNS(=O)(=O)c1cccc(C(F)(F)F)c1

| conformer | shape | relative energy (kJ/mol) |
| --- | --- | --- |
| 1 | C1-N2-S3-O4 -50°; N2-S3-C6-C7 86°; C9-C10-C11-F12 104° | 0.0 |
| 2 | C1-N2-S3-O4 -177°; N2-S3-C6-C7 96°; C9-C10-C11-F12 92° | 0.2 |
| 3 | C1-N2-S3-O4 28°; N2-S3-C6-C7 107°; C9-C10-C11-F12 73° | 3.3 |
| 4 | C1-N2-S3-O4 -28°; N2-S3-C6-C7 77°; C9-C10-C11-F12 168° | 3.4 |
| 5 | C1-N2-S3-O4 -28°; N2-S3-C6-C7 -109°; C9-C10-C11-F12 89° | 3.5 |

### COC(=O)[C@@H]1C[C@@H]1/C=C/CN

| conformer | shape | relative energy (kJ/mol) |
| --- | --- | --- |
| 1 | C1-O2-C3-O4 0°; O2-C3-C5-C6 -159°; C6-C7-C8-C9 149°; C8-C9-C10-N11 0°; C9-C10-N11-H23 59° | 0.0 |
| 2 | C1-O2-C3-O4 0°; O2-C3-C5-C6 -160°; C6-C7-C8-C9 148°; C8-C9-C10-N11 116°; C9-C10-N11-H23 63° | 1.2 |
| 3 | C1-O2-C3-O4 0°; O2-C3-C5-C6 -166°; C6-C7-C8-C9 19°; C8-C9-C10-N11 112°; C9-C10-N11-H23 69° | 5.6 |
| 4 | C1-O2-C3-O4 0°; O2-C3-C5-C6 -169°; C6-C7-C8-C9 15°; C8-C9-C10-N11 -1°; C9-C10-N11-H23 58° | 8.4 |
| 5 | C1-O2-C3-O4 0°; O2-C3-C5-C6 -167°; C6-C7-C8-C9 -124°; C8-C9-C10-N11 -112°; C9-C10-N11-H23 47° | 10.5 |

### COC(=O)[C@@H]1C[C@@H]1/C=C\CN

| conformer | shape | relative energy (kJ/mol) |
| --- | --- | --- |
| 1 | C1-O2-C3-O4 0°; O2-C3-C5-C6 -162°; C6-C7-C8-C9 149°; C8-C9-C10-N11 -118°; C9-C10-N11-H23 -63° | 0.0 |
| 2 | C1-O2-C3-O4 0°; O2-C3-C5-C6 -161°; C6-C7-C8-C9 153°; C8-C9-C10-N11 -113°; C9-C10-N11-H23 54° | 0.0 |
| 3 | C1-O2-C3-O4 -1°; O2-C3-C5-C6 -175°; C6-C7-C8-C9 -165°; C8-C9-C10-N11 100°; C9-C10-N11-H23 -59° | 2.5 |
| 4 | C1-O2-C3-O4 0°; O2-C3-C5-C6 -177°; C6-C7-C8-C9 -163°; C8-C9-C10-N11 104°; C9-C10-N11-H23 -69° | 3.2 |
| 5 | C1-O2-C3-O4 -4°; O2-C3-C5-C6 1°; C6-C7-C8-C9 -153°; C8-C9-C10-N11 115°; C9-C10-N11-H23 54° | 4.0 |

### COC(=O)[C@@H]1C[C@H]1/C=C/CN

| conformer | shape | relative energy (kJ/mol) |
| --- | --- | --- |
| 1 | C1-O2-C3-O4 0°; O2-C3-C5-C6 -151°; C6-C7-C8-C9 -24°; C8-C9-C10-N11 117°; C9-C10-N11-H23 64° | 0.0 |
| 2 | C1-O2-C3-O4 0°; O2-C3-C5-C6 -147°; C6-C7-C8-C9 91°; C8-C9-C10-N11 -123°; C9-C10-N11-H23 66° | 0.8 |
| 3 | C1-O2-C3-O4 0°; O2-C3-C5-C6 -148°; C6-C7-C8-C9 93°; C8-C9-C10-N11 118°; C9-C10-N11-H23 65° | 1.3 |
| 4 | C1-O2-C3-O4 0°; O2-C3-C5-C6 -147°; C6-C7-C8-C9 94°; C8-C9-C10-N11 -6°; C9-C10-N11-H23 175° | 2.2 |
| 5 | C1-O2-C3-O4 0°; O2-C3-C5-C6 -149°; C6-C7-C8-C9 95°; C8-C9-C10-N11 6°; C9-C10-N11-H23 -175° | 2.5 |

### FC(F)(F)Oc1cccc(-c2ccccc2)c1

| conformer | shape | relative energy (kJ/mol) |
| --- | --- | --- |
| 1 | F1-C2-O5-C6 -179°; C2-O5-C6-C7 94°; C9-C10-C11-C12 38° | 0.0 |
| 2 | F1-C2-O5-C6 53°; C2-O5-C6-C7 -166°; C9-C10-C11-C12 141° | 1.8 |
| 3 | F1-C2-O5-C6 -180°; C2-O5-C6-C7 0°; C9-C10-C11-C12 41° | 2.1 |
| 4 | F1-C2-O5-C6 47°; C2-O5-C6-C7 32°; C9-C10-C11-C12 142° | 2.6 |

### CC(=O)[C@@H]([C@H](C)c1cncnn1)C(C)(C)C

| conformer | shape | relative energy (kJ/mol) |
| --- | --- | --- |
| 1 | C1-C2-C4-C5 123°; C2-C4-C5-C6 -54°; C4-C5-C7-C8 -123°; C2-C4-C13-C14 46° | 0.0 |
| 2 | C1-C2-C4-C5 124°; C2-C4-C5-C6 -54°; C4-C5-C7-C8 63°; C2-C4-C13-C14 162° | 4.5 |
| 3 | C1-C2-C4-C5 117°; C2-C4-C5-C6 30°; C4-C5-C7-C8 -137°; C2-C4-C13-C14 -75° | 6.6 |
| 4 | C1-C2-C4-C5 117°; C2-C4-C5-C6 72°; C4-C5-C7-C8 101°; C2-C4-C13-C14 67° | 7.8 |